A distorted molecule: calculated positions (Å), displacements from the relaxed shape (Å), forces (eV/Å, ±0.009) and work on the way back, half of force times distance (eV); atoms in the order of the SMILES, hydrogens last

## C=C[C@@H](O)OC(F)(F)F

{"atoms": ["C", "C", "C", "O", "O", "C", "F", "F", "F", "H", "H", "H", "H", "H"],
 "positions": [[-0.152, 1.834, -1.726], [-0.147, 0.59, -1.4], [0.32, 0.212, -0.004], [0.505, 1.083, 0.743], [-0.778, -0.759, 0.462], [-0.302, -1.729, 1.331], [0.37, -2.627, 0.642], [0.416, -1.281, 2.244], [-1.338, -2.339, 1.786], [-0.47, 2.217, -2.653], [0.105, 2.611, -1.048], [-0.511, -0.218, -2.072], [1.162, -0.492, -0.159], [0.974, 0.956, 1.674]],
 "displacements": [[0.049, -0.034, -0.013], [0.016, 0.003, -0.04], [0.024, 0.092, 0.015], [0.016, -0.109, -0.085], [-0.025, -0.007, -0.02], [0.034, 0.005, 0.049], [-0.031, 0.021, 0.003], [-0.022, 0.001, -0.047], [0.045, 0.0, -0.019], [0.065, 0.059, 0.044], [0.008, -0.032, -0.025], [-0.05, -0.018, -0.034], [-0.037, -0.003, -0.052], [0.063, 0.079, 0.044]],
 "forces": [[-0.183, 2.319, -0.566], [-0.417, -2.44, 0.816], [-1.689, -12.27, -8.629], [3.102, 11.323, 11.524], [0.703, -0.003, 0.819], [-3.082, 0.694, -5.502], [1.434, -1.061, -0.521], [2.732, 1.566, 3.599], [-1.706, -0.919, 1.502], [-0.358, 0.008, -1.16], [0.411, 0.295, 0.707], [0.546, 0.628, 0.77], [0.011, 0.036, 0.05], [-1.504, -0.177, -3.41]],
 "work": [[0.04], [0.023], [0.649], [1.082], [0.017], [0.185], [0.034], [0.114], [0.053], [0.037], [0.012], [0.032], [0.002], [0.129]]}

Sum of the work: 2.410 eV. Energy above the relaxed shape: 2.067 eV